Enthalpies of isomers of C12H13NO5 (computed, gas phase, 298.15 K, ±0.3 kcal/mol)

isomer: enthalpy above the lowest of these (kcal/mol)
- O=C1OC[C@H](CCO)[C@@H]1c1ccc([N+](=O)[O-])cc1: 1.9
- O=C1OC[C@H](CCO)[C@H]1c1ccc([N+](=O)[O-])cc1: 0.0